Computed positions (Å), relaxed molecules. Atoms in the order of the SMILES, hydrogens last

Cc1ccc(NC(=O)NCF)cc1:

C1: at (0.449, -3.015, 2.551)
C2: at (0.575, -1.816, 1.654)
C3: at (1.536, -1.773, 0.644)
C4: at (1.662, -0.665, -0.183)
C5: at (0.839, 0.444, 0.000)
N6: at (1.000, 1.581, -0.823)
C7: at (0.057, 2.187, -1.623)
O8: at (0.351, 3.099, -2.367)
N9: at (-1.234, 1.714, -1.488)
C10: at (-2.206, 2.103, -2.436)
F11: at (-2.157, 1.303, -3.575)
C12: at (-0.107, 0.426, 1.025)
C13: at (-0.244, -0.702, 1.825)
H14: at (0.762, -3.923, 2.038)
H15: at (-0.578, -3.149, 2.883)
H16: at (1.074, -2.904, 3.438)
H17: at (2.183, -2.626, 0.488)
H18: at (2.391, -0.658, -0.982)
H19: at (1.935, 1.844, -1.083)
H20: at (-1.364, 0.827, -1.031)
H21: at (-3.201, 1.984, -2.017)
H22: at (-2.011, 3.125, -2.744)
H23: at (-0.721, 1.299, 1.199)
H24: at (-0.991, -0.706, 2.608)

Clc1cccc(C2CCC2)c1:

Cl1: at (-1.292, -2.780, 2.715)
C2: at (-0.403, -2.262, 1.318)
C3: at (0.338, -3.193, 0.603)
C4: at (1.039, -2.761, -0.515)
C5: at (0.996, -1.426, -0.903)
C6: at (0.252, -0.494, -0.181)
C7: at (0.206, 0.941, -0.601)
C8: at (0.550, 2.061, 0.414)
C9: at (-0.516, 2.943, -0.272)
C10: at (-1.158, 1.648, -0.813)
C11: at (-0.454, -0.929, 0.943)
H12: at (0.359, -4.225, 0.918)
H13: at (1.621, -3.471, -1.086)
H14: at (1.545, -1.102, -1.776)
H15: at (0.817, 1.074, -1.495)
H16: at (1.579, 2.411, 0.448)
H17: at (0.235, 1.777, 1.418)
H18: at (-0.077, 3.529, -1.078)
H19: at (-1.122, 3.592, 0.353)
H20: at (-1.900, 1.258, -0.117)
H21: at (-1.574, 1.648, -1.817)
H22: at (-1.044, -0.237, 1.528)